Conformers (calculated, isolated molecules, atoms numbered as in the SMILES, hydrogens last, from a machine-learned potential, ±0.4 kJ/mol)

**CN[C@H]1[C@H](Cl)[C@@H](C#N)S[C@]1(F)NN**

| conformer | shape | energy above the lowest (kJ/mol) |
| --- | --- | --- |
| 1 | C1-N2-C3-C4 85°; S9-C10-N12-N13 55°; C10-N12-N13-H22 -155° | 0.00 |
| 2 | C1-N2-C3-C4 -37°; S9-C10-N12-N13 64°; C10-N12-N13-H22 -86° | 0.18 |
| 3 | C1-N2-C3-C4 86°; S9-C10-N12-N13 62°; C10-N12-N13-H22 33° | 1.00 |
| 4 | C1-N2-C3-C4 -42°; S9-C10-N12-N13 163°; C10-N12-N13-H22 -42° | 10.04 |

**CN[C@H]1[C@@H](Cl)[C@H](C#N)S[C@]1(F)NN**

| conformer | shape | energy above the lowest (kJ/mol) |
| --- | --- | --- |
| 1 | C1-N2-C3-C4 63°; S9-C10-N12-N13 57°; C10-N12-N13-H22 -155° | 0.00 |
| 2 | C1-N2-C3-C4 62°; S9-C10-N12-N13 62°; C10-N12-N13-H22 34° | 0.37 |
| 3 | C1-N2-C3-C4 162°; S9-C10-N12-N13 59°; C10-N12-N13-H22 -83° | 6.63 |
| 4 | C1-N2-C3-C4 59°; S9-C10-N12-N13 -180°; C10-N12-N13-H22 26°; hydrogen bond N13-H···N2 2.23 Å | 8.77 |
| 5 | C1-N2-C3-C4 62°; S9-C10-N12-N13 -64°; C10-N12-N13-H22 -38° | 13.19 |

**CN[C@H]1[C@H](Cl)[C@H]2C[C@H](NC=O)C[C@]2(C)[C@H]1F**

| conformer | shape | energy above the lowest (kJ/mol) |
| --- | --- | --- |
| 1 | C1-N2-C3-C4 78°; C7-C8-N9-C10 -58°; C8-N9-C10-O11 1° | 0.00 |
| 2 | C1-N2-C3-C4 77°; C7-C8-N9-C10 78°; C8-N9-C10-O11 0° | 2.53 |
| 3 | C1-N2-C3-C4 158°; C7-C8-N9-C10 -58°; C8-N9-C10-O11 0° | 6.61 |
| 4 | C1-N2-C3-C4 158°; C7-C8-N9-C10 165°; C8-N9-C10-O11 -1° | 10.37 |
| 5 | C1-N2-C3-C4 54°; C7-C8-N9-C10 -58°; C8-N9-C10-O11 0° | 11.74 |

**CN[C@H]1[C@H](Cl)[C@H]2C[C@@H](NC=O)C[C@@]2(C)[C@H]1F**

| conformer | shape | energy above the lowest (kJ/mol) |
| --- | --- | --- |
| 1 | C1-N2-C3-C4 82°; C7-C8-N9-C10 -80°; C8-N9-C10-O11 -2°; hydrogen bond N9-H···N2 2.01 Å | 0.00 |
| 2 | C1-N2-C3-C4 84°; C7-C8-N9-C10 -154°; C8-N9-C10-O11 3° | 2.51 |
| 3 | C1-N2-C3-C4 171°; C7-C8-N9-C10 -159°; C8-N9-C10-O11 2° | 6.00 |
| 4 | C1-N2-C3-C4 173°; C7-C8-N9-C10 -93°; C8-N9-C10-O11 -2° | 6.72 |

**CN[C@H]1[C@H](Cl)[C@@H]2C[C@H](NC=O)C[C@@]2(C)[C@H]1F**

| conformer | shape | energy above the lowest (kJ/mol) |
| --- | --- | --- |
| 1 | C1-N2-C3-C4 62°; C7-C8-N9-C10 79°; C8-N9-C10-O11 0° | 0.00 |
| 2 | C1-N2-C3-C4 172°; C7-C8-N9-C10 81°; C8-N9-C10-O11 1° | 1.87 |
| 3 | C1-N2-C3-C4 62°; C7-C8-N9-C10 -62°; C8-N9-C10-O11 0° | 3.14 |
| 4 | C1-N2-C3-C4 85°; C7-C8-N9-C10 77°; C8-N9-C10-O11 1° | 6.05 |
| 5 | C1-N2-C3-C4 85°; C7-C8-N9-C10 -62°; C8-N9-C10-O11 0° | 8.24 |

**CN[C@H]1[C@@H](OC)[C@H](P(C)C)[C@@](C#N)(CN)C[C@@H]1N**

| conformer | shape | energy above the lowest (kJ/mol) |
| --- | --- | --- |
| 1 | C1-N2-C3-C4 79°; C3-C4-O5-C6 -93°; C4-C7-P8-C9 40°; C7-C11-C14-N15 -175°; C11-C14-N15-H37 -168°; N2 on C3 equatorial; O5 on C4 axial; P8 on C7 axial; C12 on C11 equatorial; C14 on C11 axial; N18 on C17 equatorial; hydrogen bond N2-H···N18 2.23 Å | 0.00 |
| 2 | C1-N2-C3-C4 78°; C3-C4-O5-C6 -95°; C4-C7-P8-C9 140°; C7-C11-C14-N15 -61°; C11-C14-N15-H37 -81°; N2 on C3 equatorial; O5 on C4 axial; P8 on C7 axial; C12 on C11 equatorial; C14 on C11 axial; N18 on C17 equatorial; hydrogen bond N2-H···N18 2.24 Å | 1.56 |
| 3 | C1-N2-C3-C4 78°; C3-C4-O5-C6 -94°; C4-C7-P8-C9 41°; C7-C11-C14-N15 -171°; C11-C14-N15-H37 55°; N2 on C3 equatorial; O5 on C4 axial; P8 on C7 axial; C12 on C11 equatorial; C14 on C11 axial; N18 on C17 equatorial; hydrogen bond N2-H···N18 2.24 Å | 2.68 |
| 4 | C1-N2-C3-C4 76°; C3-C4-O5-C6 -90°; C4-C7-P8-C9 -39°; C7-C11-C14-N15 61°; C11-C14-N15-H37 81° | 7.37 |
| 5 | C1-N2-C3-C4 88°; C3-C4-O5-C6 -77°; C4-C7-P8-C9 -29°; C7-C11-C14-N15 52°; C11-C14-N15-H37 157°; N2 on C3 axial; O5 on C4 equatorial; P8 on C7 equatorial; C12 on C11 axial; C14 on C11 equatorial; N18 on C17 axial | 10.95 |